# Geometry (calculated, isolated molecules, Å, at the energy minimum)

26
C12H12O2
C 0.124 0.213 -0.592
H -1.288 -1.320 1.665
O 0.460 -0.013 -2.963
C 0.803 -0.466 -1.721
C 1.169 -0.751 -3.861
C -0.888 -0.302 1.613
H 0.496 1.244 -0.502
H -1.787 -0.703 -0.983
C -0.052 1.525 3.069
H 2.165 -1.987 -0.997
H 0.795 3.627 3.061
O 1.415 -0.906 1.155
H -1.642 1.620 1.003
C 0.385 -0.408 0.775
H -1.759 1.013 -1.380
H -2.874 0.358 0.964
C 1.712 -1.468 -1.821
C -1.823 0.568 0.775
C -0.592 0.166 3.037
H 0.133 -0.515 3.485
C 1.948 -1.654 -3.223
H 1.005 -0.514 -4.895
H 2.611 -2.363 -3.687
C 0.393 2.645 3.053
C -1.407 0.271 -0.669
H -1.501 0.123 3.638
SMILES: C#CC[C@H]1CC[C@H](c2ccco2)C1=O